## Vibrations, computed (gas phase, harmonic)

### CC(=O)NC[C@@H](Br)CC=O, C6H10BrNO2

Harmonic vibrations (cm^-1): 56, 82, 93, 99, 122, 148, 160, 206, 237, 275, 315, 402, 457, 464, 599, 608, 666, 731, 784, 850, 908, 974, 986, 1010, 1063, 1116, 1126, 1145, 1192, 1231, 1286, 1320, 1343, 1394, 1403, 1413, 1420, 1453, 1477, 1482, 1495, 1563, 1740, 1773, 2963, 3037, 3052, 3078, 3104, 3121, 3129, 3139, 3168, 3651
Zero-point energy: 100.2 kcal/mol
Entropy at 298.15 K (vibrations below 60 cm^-1 counted as 60): 455.5 J/(mol K)
Rotational constants (GHz): 1.891, 0.480, 0.430

### C[C@@H](CCl)c1ccoc1NC(=O)O[C@H]1CCCSC1, C13H18ClNO3S

Harmonic vibrations (cm^-1): 22, 28, 44, 53, 70, 80, 97, 101, 121, 183, 194, 206, 224, 230, 250, 284, 325, 330, 349, 369, 412, 421, 435, 458, 490, 507, 538, 626, 671, 684, 690, 723, 751, 777, 793, 795, 821, 843, 857, 868, 872, 885, 907, 923, 942, 962, 990, 1030, 1059, 1064, 1075, 1090, 1093, 1103, 1115, 1142, 1151, 1185, 1224, 1231, 1246, 1250, 1272, 1291, 1295, 1297, 1324, 1332, 1363, 1367, 1374, 1387, 1397, 1413, 1415, 1427, 1469, 1472, 1483, 1488, 1495, 1506, 1508, 1509, 1552, 1696, 1799, 3021, 3037, 3038, 3039, 3043, 3058, 3084, 3086, 3088, 3103, 3110, 3116, 3125, 3134, 3164, 3253, 3290, 3627
Zero-point energy: 189.6 kcal/mol
Entropy at 298.15 K (vibrations below 60 cm^-1 counted as 60): 596.4 J/(mol K)
Rotational constants (GHz): 0.413, 0.204, 0.159

### C[C@@]1(C(=O)C(F)(F)F)CCOO1, C6H7F3O3

Harmonic vibrations (cm^-1): 51, 64, 95, 161, 186, 240, 249, 266, 293, 312, 378, 395, 484, 500, 532, 605, 651, 725, 767, 774, 846, 868, 876, 955, 989, 1013, 1036, 1052, 1152, 1177, 1203, 1218, 1245, 1258, 1288, 1319, 1362, 1376, 1411, 1492, 1498, 1500, 1514, 1808, 3057, 3069, 3085, 3131, 3146, 3148, 3149
Zero-point energy: 84.3 kcal/mol
Entropy at 298.15 K (vibrations below 60 cm^-1 counted as 60): 434.8 J/(mol K)
Rotational constants (GHz): 1.506, 0.796, 0.674

### OCCC/C(O)=C/c1ccco1, C9H12O3

Harmonic vibrations (cm^-1): 35, 63, 90, 103, 163, 183, 214, 295, 340, 372, 382, 486, 509, 541, 599, 602, 669, 696, 731, 772, 786, 795, 823, 861, 879, 896, 910, 941, 977, 1030, 1034, 1094, 1098, 1110, 1172, 1178, 1195, 1207, 1244, 1283, 1301, 1354, 1366, 1385, 1404, 1415, 1426, 1444, 1481, 1494, 1515, 1546, 1619, 1726, 3027, 3035, 3057, 3085, 3100, 3112, 3212, 3261, 3271, 3297, 3724, 3809
Zero-point energy: 125.6 kcal/mol
Entropy at 298.15 K (vibrations below 60 cm^-1 counted as 60): 443.1 J/(mol K)
Rotational constants (GHz): 2.394, 0.444, 0.406